Calculated bonds broken and formed (isolated molecules, 298.15 K, bond dissociation enthalpies in kcal/mol, ±0.5 kcal/mol)

CC(C)(C)C(C)(C)CF + chloromethane, CCl → CC(C)(C)CF + CC(C)(C)Cl
Broken: C-C in CC(C)(C)C(C)(C)CF 78.6, C-Cl in chloromethane, CCl 83.6
Formed: C-C in CC(C)(C)CF 88.0, C-Cl in CC(C)(C)Cl 85.4
ΔH = 162.2 - 173.4 = -11.2 kcal/mol

CC(C)(C)C(C)(C)CO + methane, C → methanol, CO + CC(C)(C)C(C)(C)C
Broken: O-C in CC(C)(C)C(C)(C)CO 93.3, C-H in methane, C 104.7
Formed: O-C in methanol, CO 91.8, C-H in CC(C)(C)C(C)(C)C 101.5
ΔH = 198.0 - 193.3 = 4.7 kcal/mol